Conformers, computed (gas phase, atoms numbered as in the SMILES, hydrogens last, from a machine-learned potential, ±0.4 kJ/mol)

C=C[C@H](Cc1ccccc1)OC/C=C/[Si](C)(C)C

| conformer | shape | ΔE (kJ/mol) |
| --- | --- | --- |
| 1 | C1-C2-C3-C4 -116°; C2-C3-C4-C5 69°; C3-C4-C5-C6 74°; C2-C3-O11-C12 -78°; C3-O11-C12-C13 -79° | 0.0 |
| 2 | C1-C2-C3-C4 -118°; C2-C3-C4-C5 66°; C3-C4-C5-C6 -100°; C2-C3-O11-C12 -68°; C3-O11-C12-C13 -68° | 0.2 |
| 3 | C1-C2-C3-C4 -118°; C2-C3-C4-C5 65°; C3-C4-C5-C6 -102°; C2-C3-O11-C12 -68°; C3-O11-C12-C13 -69° | 0.3 |
| 4 | C1-C2-C3-C4 -114°; C2-C3-C4-C5 -57°; C3-C4-C5-C6 -82°; C2-C3-O11-C12 -68°; C3-O11-C12-C13 -180° | 2.1 |
| 5 | C1-C2-C3-C4 -114°; C2-C3-C4-C5 68°; C3-C4-C5-C6 -98°; C2-C3-O11-C12 -69°; C3-O11-C12-C13 178° | 4.4 |

CN(/C=C/c1ccco1)CC(N)=O

| conformer | shape | ΔE (kJ/mol) |
| --- | --- | --- |
| 1 | C1-N2-C3-C4 -150°; C3-C4-C5-C6 180°; C1-N2-C10-C11 -146°; N2-C10-C11-N12 27°; C10-C11-N12-H24 -16° | 0.0 |
| 2 | C1-N2-C3-C4 -3°; C3-C4-C5-C6 179°; C1-N2-C10-C11 -69°; N2-C10-C11-N12 -22°; C10-C11-N12-H24 -8° | 0.1 |
| 3 | C1-N2-C3-C4 10°; C3-C4-C5-C6 180°; C1-N2-C10-C11 -76°; N2-C10-C11-N12 -24°; C10-C11-N12-H24 2° | 1.3 |

O=[N+]([O-])c1ccc(/C=C\S)cc1

| conformer | shape | ΔE (kJ/mol) |
| --- | --- | --- |
| 1 | O1-N2-C4-C5 -180°; C6-C7-C8-C9 156°; C8-C9-S10-H17 -172° | 0.0 |
| 2 | O1-N2-C4-C5 -1°; C6-C7-C8-C9 -46°; C8-C9-S10-H17 -8° | 2.5 |

C#C[C@]1(Oc2cccnc2)CCOCN1

| conformer | shape | ΔE (kJ/mol) |
| --- | --- | --- |
| 1 | C2-C3-O4-C5 58°; C3-O4-C5-C6 6°; C2 on C3 equatorial; O4 on C3 axial | 0.0 |
| 2 | C2-C3-O4-C5 76°; C3-O4-C5-C6 -30°; C2 on C3 equatorial; O4 on C3 axial | 8.0 |
| 3 | C2-C3-O4-C5 -71°; C3-O4-C5-C6 26°; C2 on C3 equatorial; O4 on C3 axial | 12.4 |
| 4 | C2-C3-O4-C5 -54°; C3-O4-C5-C6 91°; C2 on C3 equatorial; O4 on C3 axial | 13.6 |
| 5 | C2-C3-O4-C5 -72°; C3-O4-C5-C6 -115°; C2 on C3 equatorial; O4 on C3 axial | 16.6 |